## Bond lengths and angles (computed, isolated molecules, atoms numbered as in the SMILES, hydrogens last)

### O=C(Br)c1sc(C(F)(F)F)c(B(O)O)c1[C@@H](Br)NCC1CNC1

bond,length (Å)
O1=C2,1.188
C2-Br3,1.961
C2-C4,1.462
C4:S5,1.715
S5:C6,1.703
C6-C7,1.499
C7-F8,1.338
C7-F9,1.332
C7-F10,1.336
C6:C11,1.376
C11-B12,1.578
B12-O13,1.368
B12-O14,1.353
C11:C15,1.425
C15-C16,1.495
C16-Br17,2.104
C16-N18,1.380
N18-C19,1.454
C19-C20,1.512
C20-C21,1.544
C21-N22,1.480
N22-C23,1.481
C15:C4,1.386
C23-C20,1.542

angle,value (degrees)
O1-C2-Br3,119.2
O1-C2-C4,127.2
Br3-C2-C4,113.6
C2-C4-S5,121.3
C2-C4-C15,126.5
S5-C4-C15,112.3
C4-S5-C6,90.6
S5-C6-C7,119.0
S5-C6-C11,114.5
C7-C6-C11,126.5
C6-C7-F8,110.8
C6-C7-F9,112.3
C6-C7-F10,111.2
F8-C7-F9,107.2

### Nc1ccc([C@@H](NF)C(=O)O)cc1

bond,length (Å)
N1-C2,1.392
C2:C3,1.397
C3:C4,1.385
C4:C5,1.393
C5-C6,1.510
C6-N7,1.456
N7-F8,1.435
C6-C9,1.518
C9=O10,1.203
C9-O11,1.341
C5:C12,1.394
C12:C13,1.387
C13:C2,1.396

angle,value (degrees)
N1-C2-C3,120.6
N1-C2-C13,120.6
C3-C2-C13,118.7
C2-C3-C4,120.4
C3-C4-C5,121.0
C4-C5-C6,120.0
C4-C5-C12,118.6
C6-C5-C12,121.4
C5-C6-N7,107.7
C5-C6-C9,110.4
N7-C6-C9,111.5
C6-N7-F8,104.7
C6-C9-O10,124.1
C6-C9-O11,112.1

### BrC/C=C\Cc1ccccc1

bond,length (Å)
Br1-C2,1.967
C2-C3,1.483
C3=C4,1.337
C4-C5,1.499
C5-C6,1.512
C6:C7,1.396
C7:C8,1.389
C8:C9,1.392
C9:C10,1.389
C10:C11,1.392
C11:C6,1.392

angle,value (degrees)
Br1-C2-C3,110.4
C2-C3-C4,125.7
C3-C4-C5,127.3
C4-C5-C6,111.1
C5-C6-C7,120.0
C5-C6-C11,121.1
C7-C6-C11,118.9
C6-C7-C8,120.5
C7-C8-C9,120.2
C8-C9-C10,119.6
C9-C10-C11,120.0
C10-C11-C6,120.7